# Calculated reaction enthalpies from bond strengths (isolated molecules, 298.15 K, bond dissociation enthalpies in kJ/mol, ±2 kJ/mol)

CCc1ccc(CC)[nH]1 + bromine, BrBr → CCc1ccc(CCBr)[nH]1 + hydrogen bromide, Br; broken C-H in CCc1ccc(CC)[nH]1 423, Br-Br in bromine, BrBr 192; formed C-Br in CCc1ccc(CCBr)[nH]1 302, H-Br in hydrogen bromide, Br 365; ΔH 615 - 667 = -52 kJ/mol